# Computed conformers (isolated molecules, atoms numbered as in the SMILES, hydrogens last, machine-learned potential, ±0.004 eV)

## O=C[C@H](CCCO)c1ccc(F)cc1

conformer,shape,relative energy (eV)
1,O1-C2-C3-C4 14°; C2-C3-C4-C5 83°; C3-C4-C5-C6 -64°; C4-C5-C6-O7 -61°; C5-C6-O7-H23 77°; hydrogen bond O7-H···O1 1.99 Å,0.000
2,O1-C2-C3-C4 -8°; C2-C3-C4-C5 -81°; C3-C4-C5-C6 69°; C4-C5-C6-O7 57°; C5-C6-O7-H23 -80°; hydrogen bond O7-H···O1 2.02 Å,0.039
3,O1-C2-C3-C4 9°; C2-C3-C4-C5 70°; C3-C4-C5-C6 81°; C4-C5-C6-O7 -65°; C5-C6-O7-H23 -177°,0.077
4,O1-C2-C3-C4 6°; C2-C3-C4-C5 175°; C3-C4-C5-C6 -178°; C4-C5-C6-O7 178°; C5-C6-O7-H23 63°,0.078
5,O1-C2-C3-C4 21°; C2-C3-C4-C5 61°; C3-C4-C5-C6 62°; C4-C5-C6-O7 -74°; C5-C6-O7-H23 -171°,0.081

## O=C(C[C@H]1CCCO1)C1C[C@@H]2CCCCCC[C@H]2C1

conformer,shape,relative energy (eV)
1,O1-C2-C3-C4 56°; C2-C3-C4-C5 -74°; O1-C2-C9-C10 -114°,0.000
2,O1-C2-C3-C4 -47°; C2-C3-C4-C5 177°; O1-C2-C9-C10 -1°,0.005
3,O1-C2-C3-C4 14°; C2-C3-C4-C5 68°; O1-C2-C9-C10 -89°,0.020
4,O1-C2-C3-C4 -77°; C2-C3-C4-C5 179°; O1-C2-C9-C10 -101°,0.033
5,O1-C2-C3-C4 64°; C2-C3-C4-C5 -61°; O1-C2-C9-C10 -6°,0.090

## O=C(C[C@H]1CCCO1)[C@H]1C[C@@H]2CCCCCC[C@@H]2C1

conformer,shape,relative energy (eV)
1,O1-C2-C3-C4 82°; C2-C3-C4-C5 -57°; O1-C2-C9-C10 -11°,0.000
2,O1-C2-C3-C4 11°; C2-C3-C4-C5 68°; O1-C2-C9-C10 -95°,0.010
3,O1-C2-C3-C4 9°; C2-C3-C4-C5 72°; O1-C2-C9-C10 -92°,0.018
4,O1-C2-C3-C4 59°; C2-C3-C4-C5 -68°; O1-C2-C9-C10 126°,0.062
5,O1-C2-C3-C4 -5°; C2-C3-C4-C5 71°; O1-C2-C9-C10 -22°,0.084

## O=C(C[C@H]1CCCO1)[C@@H]1C[C@@H]2CCCCCC[C@@H]2C1

conformer,shape,relative energy (eV)
1,O1-C2-C3-C4 4°; C2-C3-C4-C5 68°; O1-C2-C9-C10 104°,0.000
2,O1-C2-C3-C4 -55°; C2-C3-C4-C5 175°; O1-C2-C9-C10 104°,0.003
3,O1-C2-C3-C4 23°; C2-C3-C4-C5 -58°; O1-C2-C9-C10 24°,0.040
4,O1-C2-C3-C4 78°; C2-C3-C4-C5 -61°; O1-C2-C9-C10 108°,0.047
5,O1-C2-C3-C4 19°; C2-C3-C4-C5 66°; O1-C2-C9-C10 14°,0.049

## C=CC[C@H](CN)CCS(C)(=O)=O

conformer,shape,relative energy (eV)
1,C1-C2-C3-C4 -115°; C2-C3-C4-C5 -166°; C3-C4-C5-N6 -179°; C4-C5-N6-H21 -164°; C3-C4-C7-C8 -155°; hydrogen bond N6-H···O11 2.26 Å,0.000
2,C1-C2-C3-C4 -122°; C2-C3-C4-C5 -180°; C3-C4-C5-N6 -178°; C4-C5-N6-H21 -65°; C3-C4-C7-C8 66°,0.017
3,C1-C2-C3-C4 -127°; C2-C3-C4-C5 -173°; C3-C4-C5-N6 179°; C4-C5-N6-H21 -64°; C3-C4-C7-C8 42°,0.033
4,C1-C2-C3-C4 -117°; C2-C3-C4-C5 65°; C3-C4-C5-N6 -82°; C4-C5-N6-H21 -175°; C3-C4-C7-C8 -178°,0.048
5,C1-C2-C3-C4 -130°; C2-C3-C4-C5 -169°; C3-C4-C5-N6 169°; C4-C5-N6-H21 -53°; C3-C4-C7-C8 -76°,0.051

## COc1cccc(/C=C\B(O)O)c1

conformer,shape,relative energy (eV)
1,C1-O2-C3-C4 -179°; C6-C7-C8-C9 -52°; C8-C9-B10-O11 -6°; C9-B10-O11-H22 5°; C9-B10-O12-H23 178°,0.000
2,C1-O2-C3-C4 0°; C6-C7-C8-C9 132°; C8-C9-B10-O11 173°; C9-B10-O11-H22 178°; C9-B10-O12-H23 5°,0.010
3,C1-O2-C3-C4 -180°; C6-C7-C8-C9 -43°; C8-C9-B10-O11 163°; C9-B10-O11-H22 -3°; C9-B10-O12-H23 5°,0.105